Vibrations, computed (gas phase, harmonic)

COC(=O)c1cccc2cc(C3CC3)[nH]c12, C13H13NO2

Frequencies (harmonic, cm-1): 32, 58, 88, 103, 107, 162, 177, 180, 217, 267, 274, 343, 363, 388, 458, 476, 504, 568, 580, 591, 634, 675, 702, 754, 763, 790, 797, 809, 832, 837, 872, 904, 931, 940, 954, 981, 998, 1056, 1066, 1079, 1083, 1092, 1130, 1169, 1176, 1186, 1201, 1208, 1215, 1230, 1237, 1307, 1325, 1340, 1381, 1419, 1442, 1472, 1480, 1486, 1496, 1508, 1515, 1530, 1612, 1639, 1660, 1743, 3065, 3147, 3149, 3154, 3158, 3179, 3183, 3200, 3218, 3238, 3251, 3255, 3643
Zero-point energy: 618.7 kJ/mol
Entropy at 298.15 K (vibrations below 60 cm^-1 counted as 60): 492.3 J/(mol K)
Rotational constants (GHz): 0.919, 0.341, 0.254

COC(=O)c1cccc2cc(C=O)[nH]c12, C11H9NO3

Frequencies (harmonic, cm-1): 57, 84, 99, 108, 158, 175, 175, 200, 277, 292, 334, 346, 399, 407, 491, 539, 577, 606, 624, 646, 684, 755, 762, 767, 809, 816, 840, 884, 941, 950, 987, 1006, 1009, 1063, 1079, 1151, 1171, 1186, 1208, 1223, 1244, 1320, 1332, 1378, 1384, 1399, 1468, 1470, 1482, 1497, 1508, 1532, 1577, 1633, 1660, 1731, 1754, 2971, 3068, 3151, 3183, 3188, 3204, 3220, 3251, 3630
Zero-point energy: 479.2 kJ/mol
Entropy at 298.15 K (vibrations below 60 cm^-1 counted as 60): 467.5 J/(mol K)
Rotational constants (GHz): 0.904, 0.461, 0.306

COC(=O)c1cccc2cc(N(C)C)[nH]c12, C12H14N2O2

Frequencies (harmonic, cm-1): 38, 58, 96, 104, 109, 164, 179, 185, 195, 239, 254, 264, 286, 338, 360, 384, 400, 469, 493, 528, 536, 579, 586, 635, 686, 702, 739, 756, 771, 806, 829, 879, 922, 939, 952, 977, 1020, 1066, 1079, 1082, 1125, 1164, 1171, 1179, 1186, 1202, 1216, 1237, 1260, 1293, 1322, 1338, 1381, 1397, 1449, 1455, 1476, 1481, 1493, 1496, 1497, 1502, 1509, 1511, 1517, 1532, 1616, 1638, 1664, 1738, 2980, 2987, 3064, 3095, 3102, 3140, 3144, 3146, 3178, 3182, 3198, 3220, 3268, 3649
Zero-point energy: 646.5 kJ/mol
Entropy at 298.15 K (vibrations below 60 cm^-1 counted as 60): 507.9 J/(mol K)
Rotational constants (GHz): 0.880, 0.356, 0.257

COc1cc2cccc(C(=O)O)c2[nH]1, C10H9NO3

Frequencies (harmonic, cm-1): 67, 87, 133, 139, 155, 216, 223, 258, 331, 353, 372, 474, 481, 505, 537, 570, 603, 610, 637, 661, 686, 729, 757, 761, 770, 829, 881, 925, 980, 986, 1003, 1079, 1084, 1157, 1181, 1188, 1203, 1217, 1238, 1248, 1325, 1349, 1388, 1417, 1466, 1476, 1498, 1501, 1517, 1531, 1620, 1640, 1669, 1763, 3034, 3106, 3171, 3184, 3201, 3221, 3272, 3646, 3780
Zero-point energy: 467.1 kJ/mol
Entropy at 298.15 K (vibrations below 60 cm^-1 counted as 60): 444.2 J/(mol K)
Rotational constants (GHz): 1.228, 0.502, 0.357

COc1cc2cccc(C(C)=O)c2[nH]1, C11H11NO2

Frequencies (harmonic, cm-1): 64, 87, 130, 142, 153, 157, 216, 226, 256, 314, 354, 370, 463, 464, 503, 557, 580, 589, 612, 635, 637, 692, 733, 745, 755, 803, 870, 913, 934, 975, 1003, 1011, 1048, 1080, 1089, 1154, 1180, 1188, 1206, 1220, 1240, 1307, 1327, 1360, 1388, 1402, 1463, 1476, 1478, 1487, 1496, 1501, 1516, 1531, 1613, 1639, 1658, 1712, 3034, 3050, 3105, 3122, 3166, 3170, 3183, 3196, 3209, 3272, 3642
Zero-point energy: 525.5 kJ/mol
Entropy at 298.15 K (vibrations below 60 cm^-1 counted as 60): 456.2 J/(mol K)
Rotational constants (GHz): 1.224, 0.502, 0.357